# Electron affinities of radicals (computed, gas phase, 298.15 K, ±2 kJ/mol)

radical: anion; electron affinity (kJ/mol)
[CH2]C(=O)OC1CC1C=C: C=CC1CC1OC([CH2-])=O; 182